Bonds broken and formed, computed (gas phase, 298.15 K, bond dissociation enthalpies in kJ/mol, from a machine-learned potential, ±3 kJ/mol)

CC(=O)Nc1cccc2cc(N(C)C)[nH]c12 + [H][H] -> CN(C)c1cc2cccc(NC=O)c2[nH]1 + C; broken C-C in CC(=O)Nc1cccc2cc(N(C)C)[nH]c12 374, H-H in [H][H] 435; formed C-H in CN(C)c1cc2cccc(NC=O)c2[nH]1 398, C-H in C 438; ΔH 809 - 836 = -27 kJ/mol